# Electron affinities of radicals, calculated (isolated molecules, 298.15 K, machine-learned potential, ±0.019 eV)

radical	anion	electron affinity (eV)
[S]c1ccnnn1	[S-]c1ccnnn1	3.422